Relaxed molecules: computed positions (Å); atoms in no particular order

atom x y z
C1 2.40 -2.96 -1.63
C2 -2.98 2.55 1.45
H3 0.29 -2.38 -1.65
O4 -0.10 -0.62 1.43
H5 -1.26 1.72 2.43
H6 -0.62 2.17 0.05
H7 2.33 -3.51 -2.56
H8 0.46 0.17 -1.56
C9 -1.12 1.24 0.35
H10 3.82 -1.19 -1.53
C11 1.78 -1.21 -0.55
H12 -2.01 -0.40 2.09
H13 1.60 0.95 -0.49
H14 -1.78 0.96 -0.47
C15 -1.94 1.45 1.62
O16 -2.67 0.29 1.95
H17 2.44 -1.02 -2.63
H18 -3.67 2.27 0.65
C19 0.96 0.06 -0.59
C20 -0.08 0.15 0.49
H21 0.72 -3.16 -0.11
H22 -3.56 2.63 2.37
C23 2.78 -1.47 -1.69
C24 1.09 -2.54 -0.92
C25 -2.37 3.83 1.14
N26 -1.85 4.83 0.89
H27 2.27 -1.31 0.42
H28 3.06 -3.51 -0.95

Bonds of each atom but hydrogen, with their lengths:
C1: H7 1.08, C23 1.54, C24 1.55, H28 1.10
C2: C15 1.52, H18 1.09, H22 1.09, C25 1.45
O4: C20 1.22
C9: H6 1.10, H14 1.09, C15 1.53, C20 1.51
C11: C19 1.51, C23 1.54, C24 1.54, H27 1.09
C15: C2 1.52, H5 1.09, C9 1.53, O16 1.41
O16: H12 0.97, C15 1.41
C19: H8 1.10, C11 1.51, H13 1.10, C20 1.50
C20: O4 1.22, C9 1.51, C19 1.50
C23: C1 1.54, H10 1.09, C11 1.54, H17 1.10
C24: C1 1.55, H3 1.09, C11 1.54, H21 1.09
C25: C2 1.45, N26 1.15
N26: C25 1.15

Double bond: O4=C20
Triple bond: C25#N26

SMILES: N#CC[C@@H](O)CC(=O)CC1CCC1

Atoms in the order of the SMILES: N26, C25, C2, C15, O16, C9, C20, O4, C19, C11, C24, C1, C23

---

atom x y z
C1 1.29 -1.45 1.20
H2 2.25 1.63 -2.12
H3 -0.83 0.00 -1.55
C4 1.39 2.28 -2.04
H5 -0.66 -2.20 -0.59
H6 -2.07 -1.65 0.33
H7 -1.04 -2.93 0.97
H8 0.47 1.07 0.98
C9 0.02 0.45 -1.03
H10 -0.52 -0.86 2.15
H11 -1.81 1.10 1.89
C12 -1.61 1.00 0.81
H13 0.90 -0.15 -1.25
H14 1.34 -2.41 1.71
O15 -2.46 1.31 0.00
H16 1.50 3.30 -2.39
H17 1.71 -1.58 0.20
C18 -0.15 -0.97 1.12
C19 -1.03 -2.00 0.42
H20 1.91 -0.74 1.74
C21 -0.25 0.43 0.47
H22 -0.61 2.52 -1.48
C23 0.23 1.84 -1.54

Bonds of each atom but hydrogen, with their lengths:
C1: H14 1.09, H17 1.09, C18 1.52, H20 1.09
C4: H2 1.08, H16 1.08, C23 1.34
C9: H3 1.09, H13 1.09, C21 1.52, C23 1.50
C12: H11 1.10, O15 1.21, C21 1.51
O15: C12 1.21
C18: C1 1.52, H10 1.10, C19 1.52, C21 1.55
C19: H5 1.09, H6 1.10, H7 1.08, C18 1.52
C21: H8 1.09, C9 1.52, C12 1.51, C18 1.55
C23: C4 1.34, C9 1.50, H22 1.08

Double bonds: C4=C23, C12=O15

SMILES: C=CC[C@@H](C=O)C(C)C

Atoms in the order of the SMILES: C4, C23, C9, C21, C12, O15, C18, C1, C19

---

atom x y z
F1 1.05 0.53 -1.95
H2 0.42 -2.86 1.59
H3 -0.83 -2.70 0.36
H4 0.67 0.18 2.29
C5 1.32 -0.27 1.55
C6 0.17 1.07 -0.99
H7 1.95 0.51 1.12
H8 -1.87 1.33 -2.82
H9 -1.96 2.81 -0.92
H10 -0.35 3.21 -2.67
C11 -0.26 -2.16 1.11
H12 1.98 -0.97 2.06
Si13 -1.07 2.17 -1.91
C14 -0.48 -0.06 -0.22
H15 1.19 -1.39 -0.27
H16 -1.09 -0.65 -0.91
C17 0.50 -1.00 0.49
H18 0.78 1.68 -0.32
H19 -1.16 0.37 0.52
H20 -0.95 -1.80 1.87

Bonds of each atom but hydrogen, with their lengths:
F1: C6 1.41
C5: H4 1.08, H7 1.09, H12 1.09, C17 1.53
C6: F1 1.41, Si13 1.90, C14 1.51, H18 1.09
C11: H2 1.09, H3 1.09, C17 1.52, H20 1.09
Si13: C6 1.90, H8 1.47, H9 1.48, H10 1.48
C14: C6 1.51, H16 1.09, C17 1.53, H19 1.09
C17: C5 1.53, C11 1.52, C14 1.53, H15 1.10

SMILES: CC(C)C[C@@H](F)[SiH3]

Atoms in the order of the SMILES: C5, C17, C11, C14, C6, F1, Si13

---

atom x y z
C1 -0.78 -0.77 1.09
C2 1.30 -1.89 0.53
H3 1.77 3.80 1.99
O4 -1.48 -3.01 -0.63
C5 1.18 3.32 1.22
O6 -0.01 -0.41 3.39
C7 -0.50 1.70 0.59
C8 0.17 -0.84 2.28
H9 -1.83 -3.02 -3.19
H10 2.03 -1.79 2.49
H11 0.42 -0.40 -0.69
H12 0.69 3.37 -2.13
N13 1.29 -1.54 1.87
H14 -1.55 -1.53 1.28
H15 -0.30 -2.90 -4.11
C16 -0.75 -3.11 -3.15
C17 0.58 3.08 -1.09
H18 -2.23 0.52 0.19
H19 2.05 4.46 -0.38
C20 -0.64 -2.22 -1.00
O21 -0.20 -2.13 -2.25
H22 -1.94 0.82 1.90
C23 -0.34 2.09 -0.74
O24 2.13 -2.55 -0.02
H25 -0.48 -4.11 -2.81
H26 0.15 2.05 2.60
C27 -1.46 0.60 0.95
H28 -0.94 1.62 -1.51
C29 0.27 2.33 1.57
C30 0.06 -1.24 -0.10
C31 1.34 3.70 -0.11

Bonds of each atom but hydrogen, with their lengths:
C1: C8 1.52, H14 1.10, C27 1.54, C30 1.53
C2: N13 1.38, O24 1.19, C30 1.54
O4: C20 1.21
C5: H3 1.08, C29 1.39, C31 1.39
O6: C8 1.20
C7: C23 1.40, C27 1.50, C29 1.40
C8: C1 1.52, O6 1.20, N13 1.38
N13: C2 1.38, C8 1.38, H10 1.00
C16: H9 1.08, H15 1.08, O21 1.44, H25 1.09
C17: H12 1.09, C23 1.40, C31 1.39
C20: O4 1.21, O21 1.33, C30 1.50
O21: C16 1.44, C20 1.33
C23: C7 1.40, C17 1.40, H28 1.08
O24: C2 1.19
C27: C1 1.54, C7 1.50, H18 1.08, H22 1.09
C29: C5 1.39, C7 1.40, H26 1.07
C30: C1 1.53, C2 1.54, H11 1.09, C20 1.50
C31: C5 1.39, C17 1.39, H19 1.07

Double bonds: C2=O24, O4=C20, O6=C8
Aromatic bonds: C5:C29, C5:C31, C7:C23, C7:C29, C17:C23, C17:C31

SMILES: COC(=O)[C@@H]1C(=O)NC(=O)[C@H]1Cc1ccccc1

Atoms in the order of the SMILES: C16, O21, C20, O4, C30, C2, O24, N13, C8, O6, C1, C27, C7, C23, C17, C31, C5, C29

---

atom x y z
S1 -0.98 0.36 1.12
H2 -1.91 2.16 -0.05
C3 1.49 -0.52 0.26
Cl4 -2.32 0.40 -1.56
C5 -1.34 1.30 -0.36
H6 1.95 -0.10 1.15
F7 1.58 0.40 -0.73
H8 0.03 -1.75 1.18
H9 -0.35 -1.31 -0.48
C10 0.06 -0.94 0.46
H11 -0.43 1.60 -0.87
F12 2.22 -1.60 -0.13

Bonds of each atom but hydrogen, with their lengths:
S1: C5 1.79, C10 1.79
C3: H6 1.09, F7 1.35, C10 1.50, F12 1.36
Cl4: C5 1.79
C5: S1 1.79, H2 1.08, Cl4 1.79, H11 1.09
F7: C3 1.35
C10: S1 1.79, C3 1.50, H8 1.08, H9 1.09
F12: C3 1.36

SMILES: FC(F)CSCCl

Atoms in the order of the SMILES: F7, C3, F12, C10, S1, C5, Cl4

---

atom x y z
C1 1.06 -2.88 1.43
C2 0.66 1.37 -0.83
H3 -2.40 1.86 0.55
C4 1.11 2.68 -0.86
H5 2.06 -2.81 1.86
C6 -1.42 2.10 0.15
C7 0.28 3.69 -0.38
C8 0.69 -1.49 0.90
H9 -1.07 -2.36 -0.05
H10 0.90 -5.52 -1.18
H11 1.30 0.58 -1.19
C12 0.95 -4.77 -0.44
C13 -0.54 -1.43 0.12
O14 1.39 -0.54 1.19
C15 -0.60 1.07 -0.33
Cl16 0.83 5.33 -0.41
H17 2.08 2.93 -1.25
H18 -1.60 4.21 0.51
C19 -1.13 -0.31 -0.35
C20 1.00 -3.93 0.42
O21 -2.36 -0.45 -0.91
H22 0.37 -3.12 2.24
C23 -0.98 3.41 0.13
H24 -2.59 0.38 -1.33

Bonds of each atom but hydrogen, with their lengths:
C1: H5 1.09, C8 1.53, C20 1.46, H22 1.09
C2: C4 1.39, H11 1.08, C15 1.39
C4: C2 1.39, C7 1.39, H17 1.07
C6: H3 1.09, C15 1.40, C23 1.38
C7: C4 1.39, Cl16 1.73, C23 1.39
C8: C1 1.53, C13 1.46, O14 1.22
C12: H10 1.05, C20 1.20
C13: C8 1.46, H9 1.08, C19 1.35
O14: C8 1.22
C15: C2 1.39, C6 1.40, C19 1.48
Cl16: C7 1.73
C19: C13 1.35, C15 1.48, O21 1.36
C20: C1 1.46, C12 1.20
O21: C19 1.36, H24 0.96
C23: C6 1.38, C7 1.39, H18 1.08

Double bonds: C8=O14, C13=C19
Triple bond: C12#C20
Aromatic bonds: C2:C4, C2:C15, C4:C7, C6:C15, C6:C23, C7:C23

SMILES: C#CCC(=O)/C=C(/O)c1ccc(Cl)cc1

Atoms in the order of the SMILES: C12, C20, C1, C8, O14, C13, C19, O21, C15, C2, C4, C7, Cl16, C23, C6